Electron affinities of radicals (calculated, gas phase, 298.15 K, ±0.5 kcal/mol)

radical                                    anion                                       electron affinity (kcal/mol)
Fc1ccc2nc([S])[nH]c2c1                     Fc1ccc2nc([S-])[nH]c2c1                     67.9
Fc1ccc2c(c1)[N]C(S)=N2                     Fc1ccc2nc(S)[n-]c2c1                        75.2
Fc1ccc(C2C[N]2)cc1                         Fc1ccc(C2C[N-]2)cc1                         32.3
[CH2]S(=O)(=O)CC(=O)OCCC#N                 [CH2-]S(=O)(=O)CC(=O)OCCC#N                 64.9
CS(=O)(=O)[CH]C(=O)OCCC#N                  CS(=O)(=O)[CH-]C(=O)OCCC#N                  81.7
CCc1c(S(=O)(=O)[N]c2ccccc2)nnc(F)c1C(C)NC  CCc1c(S(=O)(=O)[N-]c2ccccc2)nnc(F)c1C(C)NC  80.0
CCc1c(S(=O)(=O)Nc2ccccc2)nnc(F)c1C(C)[N]C  CCc1c(S(=O)(=O)Nc2ccccc2)nnc(F)c1C(C)[N-]C  47.1
N#Cc1c([O])sc(Cl)c1NN                      N#Cc1c([O-])sc(Cl)c1NN                      69.3
N#Cc1c(O)sc(Cl)c1[N]N                      N#Cc1c(O)sc(Cl)c1[N-]N                      41.3
[C]#Cc1ccc(C(=O)O)nn1                      [C-]#Cc1ccc(C(=O)O)nn1                      95.1
C#Cc1ccc(C([O])=O)nn1                      C#Cc1ccc(C(=O)[O-])nn1                      91.1
CC(C)(C)CC([O])CC=[N+]=[N-]                CC(C)(C)CC([O-])CC=[N+]=[N-]                56.4